## Calculated bonds broken and formed (isolated molecules, 298.15 K, bond dissociation enthalpies in kJ/mol, ±2 kJ/mol)

CSC(=O)Cc1ccc(C(F)(F)F)cc1 + F (hydrogen fluoride) → CSC(=O)Cc1ccc(F)cc1 + FC(F)F (fluoroform); broken C-C in CSC(=O)Cc1ccc(C(F)(F)F)cc1 463.4, F-H in F (hydrogen fluoride) 570.3; formed C-F in CSC(=O)Cc1ccc(F)cc1 529.6, C-H in FC(F)F (fluoroform) 446.1; ΔH 1033.7 - 975.7 = 58.0 kJ/mol

CSC(=O)Cc1ccncc1 + CCl (chloromethane) → C (methane) + CSC(=O)Cc1ccncc1Cl; broken H-C in CSC(=O)Cc1ccncc1 474.4, C-Cl in CCl (chloromethane) 349.7; formed H-C in C (methane) 438.0, C-Cl in CSC(=O)Cc1ccncc1Cl 405.6; ΔH 824.1 - 843.6 = -19.5 kJ/mol